Molecules in contact (calculated, gas phase, best geometry found, against the relaxed molecules far apart, ±0.1 kcal/mol):

pair	energy gained on contact (kcal/mol)	closest contact
O=N[C@@H](S)C[SiH3] with fluoromethane (CF)	3.7	H···F 2.24 Å